Enthalpies of isomers of C10H14N6O4S2 (calculated, gas phase, 298.15 K, machine-learned potential, ±1.3 kJ/mol):

isomer                                             enthalpy above the lowest of these (kJ/mol)
COC(=O)O/C(=N/c1ncsn1)[C@@H]1N[C@H](SC)CN1/C=N/O   4.7
COC(=O)O/C(=N/c1ncsn1)[C@@H]1N[C@H](SC)CN1/C=N\O   3.6
COC(=O)O/C(=N\c1ncsn1)[C@@H]1N[C@@H](SC)CN1/C=N/O  0.5
COC(=O)O/C(=N/c1ncsn1)[C@@H]1N[C@@H](SC)CN1/C=N/O  0.0